# Electron affinities of radicals, calculated (isolated molecules, 298.15 K, ±0.018 eV)

radical          anion             electron affinity (eV)
CS[CH]C(=O)OCF   CS[CH-]C(=O)OCF   2.085
CS[N]C(N)=O      CS[N-]C(N)=O      2.053
CSNC([NH])=O     CSNC([NH-])=O     2.877
[C]#CC=CCC       [C-]#CC=CCC       3.010
CN(C)CC(Br)C[O]  CN(C)CC(Br)C[O-]  2.382